**Vibrations (computed, gas phase, harmonic)**

O=C(NCSc1ccccc1)c1cnsn1, C10H9N3OS2:

Harmonic vibrations (cm^-1): 19, 36, 39, 64, 66, 110, 159, 192, 241, 289, 318, 336, 401, 411, 424, 485, 519, 534, 603, 623, 629, 691, 703, 709, 717, 757, 781, 789, 817, 857, 862, 922, 934, 952, 990, 1009, 1016, 1017, 1044, 1069, 1093, 1120, 1174, 1186, 1195, 1241, 1266, 1307, 1317, 1342, 1354, 1410, 1470, 1474, 1509, 1513, 1564, 1622, 1632, 1748, 3084, 3156, 3181, 3188, 3196, 3202, 3210, 3246, 3599
Zero-point energy: 477 kJ/mol
Entropy at 298.15 K (vibrations below 60 cm^-1 counted as 60): 506.0 J/(mol K)
Rotational constants (GHz): 0.705, 0.326, 0.275

C=C/C=C(/CO)C(=O)OC(C)=O, C8H10O4:

Harmonic vibrations (cm^-1): 27, 42, 62, 98, 118, 135, 160, 178, 220, 279, 286, 337, 397, 427, 455, 477, 538, 565, 613, 660, 702, 780, 834, 887, 934, 950, 962, 1014, 1028, 1034, 1064, 1075, 1134, 1164, 1191, 1237, 1288, 1330, 1385, 1401, 1408, 1428, 1463, 1474, 1488, 1500, 1633, 1685, 1752, 1857, 3029, 3075, 3117, 3133, 3148, 3161, 3177, 3235, 3254, 3817
Zero-point energy: 450 kJ/mol
Entropy at 298.15 K (vibrations below 60 cm^-1 counted as 60): 475.5 J/(mol K)
Rotational constants (GHz): 1.004, 0.748, 0.455

NNc1cccc(S[C@H](N)F)n1, C6H9FN4S:

Harmonic vibrations (cm^-1): 28, 61, 88, 120, 170, 189, 201, 254, 298, 323, 354, 404, 440, 449, 476, 519, 528, 641, 658, 710, 740, 744, 799, 805, 870, 926, 964, 994, 998, 1014, 1098, 1126, 1167, 1174, 1205, 1226, 1296, 1338, 1346, 1371, 1390, 1428, 1490, 1509, 1618, 1640, 1669, 1711, 3143, 3189, 3203, 3218, 3462, 3529, 3544, 3622, 3624
Zero-point energy: 425 kJ/mol
Entropy at 298.15 K (vibrations below 60 cm^-1 counted as 60): 454.4 J/(mol K)
Rotational constants (GHz): 1.230, 0.584, 0.436

Nc1ccccc1Nc1ccc2ncsc2n1, C12H10N4S:

Harmonic vibrations (cm^-1): 28, 45, 72, 129, 174, 193, 204, 283, 304, 347, 378, 398, 434, 441, 462, 494, 532, 543, 554, 566, 583, 650, 654, 664, 675, 720, 754, 763, 768, 802, 815, 826, 845, 856, 871, 899, 950, 954, 981, 987, 1052, 1083, 1101, 1148, 1162, 1173, 1249, 1264, 1276, 1306, 1330, 1335, 1343, 1350, 1401, 1425, 1490, 1495, 1536, 1546, 1606, 1629, 1641, 1647, 1667, 3175, 3181, 3196, 3206, 3213, 3220, 3225, 3549, 3591, 3662
Zero-point energy: 539 kJ/mol
Entropy at 298.15 K (vibrations below 60 cm^-1 counted as 60): 480.2 J/(mol K)
Rotational constants (GHz): 1.338, 0.203, 0.195

C=C[C@H](OC#N)c1ccc(OC)cc1, C11H11NO2:

Harmonic vibrations (cm^-1): 32, 40, 76, 84, 117, 137, 183, 210, 239, 266, 283, 352, 408, 426, 454, 509, 528, 554, 567, 609, 641, 658, 746, 795, 825, 848, 865, 892, 954, 957, 985, 1001, 1017, 1031, 1080, 1113, 1131, 1135, 1183, 1197, 1214, 1232, 1282, 1307, 1322, 1342, 1354, 1379, 1455, 1465, 1480, 1508, 1518, 1556, 1631, 1663, 1699, 2297, 3026, 3053, 3097, 3163, 3164, 3176, 3182, 3189, 3211, 3226, 3260
Zero-point energy: 518 kJ/mol
Entropy at 298.15 K (vibrations below 60 cm^-1 counted as 60): 481.4 J/(mol K)
Rotational constants (GHz): 1.300, 0.399, 0.335

O=P(O)(O)Oc1cccc(CCO)c1, C8H11O5P:

Harmonic vibrations (cm^-1): 15, 28, 54, 90, 103, 142, 161, 215, 222, 255, 298, 300, 346, 369, 413, 420, 437, 459, 484, 517, 530, 584, 650, 713, 728, 807, 838, 872, 901, 915, 926, 957, 962, 998, 1007, 1021, 1053, 1061, 1064, 1093, 1113, 1174, 1183, 1202, 1227, 1275, 1314, 1333, 1344, 1366, 1388, 1424, 1484, 1487, 1515, 1524, 1633, 1660, 3012, 3048, 3102, 3110, 3183, 3192, 3201, 3222, 3818, 3854, 3862
Zero-point energy: 504 kJ/mol
Entropy at 298.15 K (vibrations below 60 cm^-1 counted as 60): 501.1 J/(mol K)
Rotational constants (GHz): 1.267, 0.315, 0.290